Calculated positions (Å) and forces (kcal/mol/Å, ±0.2), distorted molecules. Atoms in the order of the SMILES, hydrogens last

OB(O)C[SiH2]c1ccc(F)cc1:

Energy above the relaxed shape: 10.7 kcal/mol

Positions:
O1 -0.500 -2.399 -0.179
B2 0.388 -2.416 0.788
O3 0.164 -3.555 1.735
C4 1.541 -1.517 1.150
Si5 0.948 0.196 1.607
C6 0.050 0.963 0.160
C7 0.760 1.632 -0.846
C8 0.122 2.165 -1.959
C9 -1.250 2.020 -2.060
F10 -1.878 2.528 -3.130
C11 -2.000 1.371 -1.094
C12 -1.338 0.849 0.013
H13 -0.351 -1.617 -0.712
H14 -0.598 -4.080 1.477
H15 2.156 -1.396 0.253
H16 2.184 -1.896 1.945
H17 0.019 0.131 2.756
H18 2.097 1.060 1.951
H19 1.834 1.749 -0.760
H20 0.663 2.684 -2.736
H21 -3.069 1.286 -1.213
H22 -1.920 0.342 0.771

Forces:
O1 -17.5 20.7 -39.7
B2 -12.4 -108.0 96.8
O3 15.6 50.9 -36.5
C4 21.8 27.0 -6.5
Si5 0.9 4.3 1.3
C6 0.5 -0.8 0.2
C7 0.9 0.1 -0.3
C8 -0.3 0.0 -0.4
C9 -0.8 -0.2 0.3
F10 0.3 -0.1 0.3
C11 1.1 0.2 0.0
C12 -1.0 -0.1 -0.6
H13 -8.1 2.8 -10.9
H14 0.9 3.7 -2.7
H15 3.8 4.5 0.4
H16 -5.5 -4.4 -1.4
H17 0.3 -0.4 -0.7
H18 -0.1 -0.3 0.0
H19 -0.2 0.0 0.0
H20 0.1 0.1 0.0
H21 -0.4 0.0 0.0
H22 -0.2 0.0 0.4

C=C[C@@H](CCl)OC(=O)Cc1ccc(Cl)cc1:

Energy above the relaxed shape: 118.5 kcal/mol

Positions:
C1 -3.208 2.144 2.378
C2 -2.130 2.032 1.531
C3 -2.136 0.734 0.675
C4 -1.900 1.300 -0.906
Cl5 -0.430 2.163 -1.256
O6 -0.904 -0.070 1.159
C7 -0.997 -1.307 0.714
O8 -1.687 -1.771 0.050
C9 0.470 -1.886 0.918
C10 1.534 -1.313 -0.086
C11 2.342 -0.307 0.225
C12 3.305 0.185 -0.642
C13 3.245 -0.360 -1.883
Cl14 4.530 0.142 -2.946
C15 2.485 -1.406 -2.149
C16 1.571 -1.910 -1.384
H17 -4.080 1.601 2.266
H18 -3.181 3.051 2.975
H19 -1.146 2.733 1.588
H20 -2.954 0.220 0.665
H21 -2.730 1.840 -1.019
H22 -1.860 0.262 -1.325
H23 0.351 -2.905 0.914
H24 0.799 -1.628 2.023
H25 2.273 0.114 1.206
H26 3.818 1.049 -0.518
H27 2.525 -1.901 -3.333
H28 0.956 -2.750 -1.609

Forces:
C1 83.4 65.2 -28.4
C2 -2.7 -33.1 32.3
C3 196.1 158.7 -16.8
C4 60.4 -133.4 73.4
Cl5 0.3 2.1 5.9
O6 -83.2 63.0 -6.0
C7 360.7 135.5 200.3
O8 -299.8 -173.1 -239.7
C9 20.2 73.8 64.5
C10 -88.4 -83.4 -3.4
C11 32.3 43.1 39.3
C12 -61.2 -32.4 -10.1
C13 83.6 45.8 3.2
Cl14 -5.5 0.0 -12.9
C15 12.8 -71.6 -211.2
C16 -46.9 -6.3 107.7
H17 -31.6 -29.0 1.5
H18 -12.6 -6.4 6.9
H19 -60.9 -44.7 -6.4
H20 -109.7 -72.9 6.6
H21 -71.0 48.4 -28.4
H22 -6.0 33.2 -21.2
H23 4.0 -58.7 -12.1
H24 -11.4 -8.2 -49.8
H25 -1.7 5.5 10.5
H26 40.5 49.6 21.1
H27 5.3 36.0 79.9
H28 -6.9 -6.8 -6.7